## Electron affinities of radicals (calculated, isolated molecules, 298.15 K, ±1.9 kJ/mol)

radical: anion; electron affinity (kJ/mol)
[O]CC1CC(Cl)CO1: [O-]CC1CC(Cl)CO1; 231
CCC1CCC[N]1: CCC1CCC[N-]1; 80
COOC(=O)[CH]N(C)C: COOC(=O)[CH-]N(C)C; 131
CC(C)C=N[NH]: CC(C)C=N[NH-]; 127